**Enthalpies of homolysis, computed (gas phase, 298.15 K, from a machine-learned potential, ±2 kJ/mol)**

**NS(=O)(=O)c1nnco1**

bond: radicals formed; enthalpy of homolysis (kJ/mol)
N-S: amino radical ([NH2]) + O=[S](=O)c1nnco1; 346
C-S: N[S](=O)=O + [c]1nnco1; 355
N-H: [NH]S(=O)(=O)c1nnco1 + hydrogen atom ([H]); 460
C-H: NS(=O)(=O)c1nn[c]o1 + hydrogen atom ([H]); 510

**COC(c1ccccc1)c1ccccc1**

C-O: methyl radical ([CH3]) + [O]C(c1ccccc1)c1ccccc1; 355
C-O: methoxy radical (C[O]) + [CH](c1ccccc1)c1ccccc1; 290
C-C: CO[CH]c1ccccc1 + phenyl radical ([c]1ccccc1); 365
C-H: [CH2]OC(c1ccccc1)c1ccccc1 + hydrogen atom ([H]); 405
C-H: CO[C](c1ccccc1)c1ccccc1 + hydrogen atom ([H]); 341
C-H: COC(c1[c]cccc1)c1ccccc1 + hydrogen atom ([H]); 472
C-H: COC(c1c[c]ccc1)c1ccccc1 + hydrogen atom ([H]); 471
C-H: COC(c1cc[c]cc1)c1ccccc1 + hydrogen atom ([H]); 472

**N#CCCOC(=N)C[SiH3]**

C-C: [C]#N + [CH2]COC(=N)C[SiH3]; 508
C-C: [CH2]C#N + [CH2]OC(=N)C[SiH3]; 347
C-O: [CH2]CC#N + N=C([O])C[SiH3]; 337
C-O: N#CCC[O] + N=[C]C[SiH3]; 412
C-C: N#CCCO[C]=N + [CH2][SiH3]; 395
C-Si: [CH2]C(=N)OCCC#N + [SiH3]; 341
C-H: N#C[CH]COC(=N)C[SiH3] + hydrogen atom ([H]); 396
C-H: N#CC[CH]OC(=N)C[SiH3] + hydrogen atom ([H]); 416
N-H: [N]=C(C[SiH3])OCCC#N + hydrogen atom ([H]); 416
C-H: N#CCCOC(=N)[CH][SiH3] + hydrogen atom ([H]); 393
Si-H: N#CCCOC(=N)C[SiH2] + hydrogen atom ([H]); 389